## Proton affinities, calculated (isolated molecules, 298.15 K, machine-learned potential, ±1.9 kJ/mol)

### ONCc1nnsn1

ion formed,atom,proton affinity (kJ/mol)
ONCc1nsn[nH+]1,N,860.4
O[NH2+]Cc1nnsn1,N,855.5
ONCc1nns[nH+]1,N,818.1
ONCc1n[nH+]sn1,N,804.0

### ONc1c[nH]nn1

ion formed,atom,proton affinity (kJ/mol)
ONc1c[nH]n[nH+]1,N,908.1
ONc1c[nH][nH+]n1,N,857.2
O[NH2+]c1c[nH]nn1,N,836.1

### ONc1cc(F)cnn1

ion formed,atom,proton affinity (kJ/mol)
ONc1cc(F)cn[nH+]1,N,922.4
ONc1cc(F)c[nH+]n1,N,907.1
O[NH2+]c1cc(F)cnn1,N,813.5